## Computed vibrations (isolated molecules, harmonic)

### COC(=O)N1CCC(N(C)C)CC1, C9H18N2O2

Frequencies (harmonic, cm-1): 22, 46, 86, 115, 132, 149, 169, 202, 236, 268, 289, 320, 335, 383, 411, 432, 462, 467, 498, 538, 576, 639, 782, 813, 822, 834, 898, 946, 983, 1005, 1012, 1046, 1066, 1091, 1109, 1113, 1138, 1159, 1187, 1190, 1196, 1219, 1225, 1265, 1276, 1292, 1302, 1321, 1338, 1346, 1380, 1394, 1400, 1420, 1441, 1460, 1473, 1483, 1490, 1492, 1495, 1499, 1499, 1508, 1511, 1513, 1520, 1526, 1766, 2863, 2930, 2936, 3026, 3029, 3040, 3045, 3064, 3092, 3095, 3104, 3107, 3143, 3146, 3146, 3148, 3163, 3173
Zero-point energy: 725 kJ/mol
Entropy at 298.15 K (vibrations below 60 cm^-1 counted as 60): 482.7 J/(mol K)
Rotational constants (GHz): 1.749, 0.405, 0.370

### C1=NOCC1, C3H5NO

Frequencies (harmonic, cm-1): 153, 472, 684, 807, 862, 868, 878, 966, 975, 1028, 1087, 1202, 1246, 1264, 1321, 1379, 1490, 1523, 1644, 3049, 3056, 3123, 3142, 3235
Zero-point energy: 212 kJ/mol
Entropy at 298.15 K (vibrations below 60 cm^-1 counted as 60): 285.0 J/(mol K)
Rotational constants (GHz): 8.374, 8.147, 4.406

### COc1ccc(S)nn1, C5H6N2OS

Frequencies (harmonic, cm-1): 87, 140, 194, 210, 250, 298, 324, 385, 417, 519, 544, 634, 686, 763, 829, 849, 906, 994, 1045, 1052, 1100, 1166, 1185, 1208, 1221, 1332, 1356, 1444, 1494, 1504, 1509, 1586, 1642, 2713, 3060, 3140, 3175, 3201, 3222
Zero-point energy: 283 kJ/mol
Entropy at 298.15 K (vibrations below 60 cm^-1 counted as 60): 378.4 J/(mol K)
Rotational constants (GHz): 4.755, 0.754, 0.654

### NC(=O)CC(=O)OCC(F)(F)F, C5H6F3NO3

Frequencies (harmonic, cm-1): 20, 34, 52, 62, 72, 193, 248, 285, 308, 374, 400, 421, 470, 502, 536, 554, 592, 611, 677, 707, 748, 859, 894, 915, 967, 1011, 1081, 1132, 1192, 1215, 1224, 1230, 1316, 1343, 1376, 1388, 1441, 1450, 1489, 1624, 1772, 1801, 3058, 3110, 3158, 3178, 3571, 3718
Zero-point energy: 325 kJ/mol
Entropy at 298.15 K (vibrations below 60 cm^-1 counted as 60): 458.9 J/(mol K)
Rotational constants (GHz): 2.633, 0.386, 0.366

### ClC/C=C/C=N/c1cccs1, C8H8ClNS

Frequencies (harmonic, cm-1): 30, 54, 63, 114, 127, 189, 278, 283, 348, 354, 453, 520, 582, 584, 645, 700, 702, 746, 769, 776, 851, 870, 918, 949, 966, 1001, 1032, 1053, 1101, 1186, 1190, 1205, 1253, 1264, 1318, 1328, 1372, 1409, 1471, 1477, 1573, 1644, 1702, 3028, 3071, 3119, 3137, 3204, 3221, 3235, 3253
Zero-point energy: 369 kJ/mol
Entropy at 298.15 K (vibrations below 60 cm^-1 counted as 60): 442.7 J/(mol K)
Rotational constants (GHz): 3.304, 0.254, 0.236

### ClC/C=C/C=N\c1cccs1, C8H8ClNS

Frequencies (harmonic, cm-1): 28, 34, 88, 97, 174, 203, 223, 284, 362, 440, 472, 532, 548, 582, 651, 700, 732, 749, 775, 836, 849, 867, 910, 927, 959, 1008, 1059, 1095, 1100, 1135, 1173, 1201, 1260, 1275, 1315, 1326, 1382, 1419, 1471, 1492, 1553, 1643, 1691, 3091, 3121, 3151, 3164, 3184, 3213, 3226, 3256
Zero-point energy: 371 kJ/mol
Entropy at 298.15 K (vibrations below 60 cm^-1 counted as 60): 438.3 J/(mol K)
Rotational constants (GHz): 2.051, 0.302, 0.276